Calculated geometry (gas phase, Å, at the energy minimum):

C=C[C@@H](C[C@@H](C=C)NC(C)=O)[N+](=O)[O-], C9H14N2O3:

28
C=C[C@@H](C[C@@H](C=C)NC(C)=O)[N+](=O)[O-]
O 0.033 0.046 3.721
C -0.120 -0.907 -0.528
H 2.240 -0.408 2.395
H 0.919 -0.731 -0.814
H -0.415 -2.372 -2.125
C -1.286 2.163 -2.469
H -1.309 -0.717 1.252
H 0.247 1.349 0.840
C 1.940 0.294 1.627
C -1.098 -3.232 -0.347
O -0.728 1.906 2.906
H 2.526 1.581 0.066
H -1.262 -3.156 0.719
N -0.888 0.122 -1.218
H -1.400 3.052 -1.850
H -2.266 1.723 -2.640
N -0.121 0.852 2.816
C 0.465 0.495 1.473
C -0.251 -0.764 0.985
C 2.833 0.902 0.849
C -0.327 1.225 -1.782
H -1.877 -0.024 -1.325
O 0.869 1.457 -1.713
H -1.389 -4.157 -0.823
H 0.181 -1.629 1.488
C -0.554 -2.246 -1.057
H -0.850 2.469 -3.416
H 3.888 0.706 0.970

Rotational constants (GHz): 0.743, 0.505, 0.410

C=C[C@@H](C[C@@H](C=C)OC)[N+](=O)[O-], C8H13NO3:

25
C=C[C@@H](C[C@@H](C=C)OC)[N+](=O)[O-]
C -0.782 -2.219 -1.157
H -3.209 -0.934 -0.868
H 2.847 1.667 0.643
H -1.279 -2.329 -0.203
C 2.102 1.232 1.299
H -0.006 -0.922 -2.610
O 1.829 -1.886 0.811
C 2.084 1.511 2.599
C -0.870 0.283 -0.984
H -1.367 0.935 -1.716
O 2.522 -0.732 -0.886
C -3.074 -0.063 -0.224
H -3.455 0.824 -0.740
C 0.369 1.026 -0.491
O -1.717 0.115 0.135
C -0.528 -1.016 -1.664
C 1.100 0.329 0.648
H 0.049 1.996 -0.110
H 1.345 1.074 3.257
H 2.806 2.186 3.036
H 0.407 -0.078 1.377
H -3.628 -0.206 0.698
H 1.063 1.194 -1.314
N 1.871 -0.872 0.138
H -0.478 -3.116 -1.675

Rotational constants (GHz): 1.291, 0.709, 0.560